Isomers (calculated, gas phase, 298.15 K):

C8H15NO (±0.8 kJ/mol)

isomer: relative enthalpy (kJ/mol)
C=C[C@@H](COC)N/C=C\C: 2.8
C=C[C@@H](COC)N/C=C/C: 0.0

C9H10N2O (±0.9 kJ/mol)

C=CC/C(=N/O)c1ccncc1: 10.2
C=CC/C(=N\O)c1ccncc1: 0.0

C7H11N3O2 (±2 kJ/mol)

[N-]=[N+]=C[C@@H]1CCC[C@H]([N+](=O)[O-])C1: 365.2
CCOc1cc(CCO)nnn1: 169.4
CC(C)(C)NC(=O)c1ncon1: 41.6
COC(=O)n1cnnc1C(C)C: 0.0

C16H29N2O2P (±4 kJ/mol)

CP(C)[C@@H]1CCCC[C@H](O[C@@H]2CCCN[C@@H]2C#CNO)C1: 308.5
CP(C)[C@@]1(C)C[C@@H]2[C@H](O)CCC[C@]23CC[C@]3(N)[C@H]1/C=N\O: 110.8
CC(=O)[C@@H]1C[C@H](P(C)C)CC[C@@H]2CCO[C@@H]3NCNC[C@]231: 0.0